Proton affinities (calculated, isolated molecules, 298.15 K, ±0.5 kcal/mol)

Nc1cccc(C=CCc2ccccc2)c1

| ion formed | atom | proton affinity (kcal/mol) |
| --- | --- | --- |
| [NH3+]c1cccc(C=CCc2ccccc2)c1 | N | 217.0 |

C#CCC(C)(C)N

| ion formed | atom | proton affinity (kcal/mol) |
| --- | --- | --- |
| C#CCC(C)(C)[NH3+] | N | 223.4 |

CC(=O)OC1CNCCO1

| ion formed | atom | proton affinity (kcal/mol) |
| --- | --- | --- |
| CC(=O)OC1C[NH2+]CCO1 | N | 227.0 |
| CC(=O)OC1CNCC[OH+]1 | O | 204.7 |

COCPC(F)F

| ion formed | atom | proton affinity (kcal/mol) |
| --- | --- | --- |
| COC[PH2+]C(F)F | P | 197.4 |
| C[OH+]CPC(F)F | O | 192.1 |

CN(C)c1ccc(C(N)=O)[nH]1

| ion formed | atom | proton affinity (kcal/mol) |
| --- | --- | --- |
| CN(C)c1ccc(C(N)=[OH+])[nH]1 | O | 225.5 |
| C[NH+](C)c1ccc(C(N)=O)[nH]1 | N | 218.5 |

2-methylsulfonylthiophene (CS(=O)(=O)c1cccs1)

| ion formed | atom | proton affinity (kcal/mol) |
| --- | --- | --- |
| CS(=O)(=[OH+])c1cccs1 | O | 195.8 |

C=CCOC(=O)c1cccc(NC(C)=O)c1

| ion formed | atom | proton affinity (kcal/mol) |
| --- | --- | --- |
| C=CCOC(=O)c1cccc(NC(C)=[OH+])c1 | O | 213.8 |
| C=CCOC(=[OH+])c1cccc(NC(C)=O)c1 | O | 209.6 |
| C=CC[OH+]C(=O)c1cccc(NC(C)=O)c1 | O | 190.4 |

CC(Br)CC#N

| ion formed | atom | proton affinity (kcal/mol) |
| --- | --- | --- |
| CC(Br)CC#[NH+] | N | 188.1 |

CC(=O)Oc1ccc(CCO)o1

| ion formed | atom | proton affinity (kcal/mol) |
| --- | --- | --- |
| CC(=O)Oc1ccc(CC[OH2+])o1 | O | 205.5 |
| CC(=[OH+])Oc1ccc(CCO)o1 | O | 205.1 |

C=CCC1=CCCC1CC#N

| ion formed | atom | proton affinity (kcal/mol) |
| --- | --- | --- |
| C=CCC1=CCCC1CC#[NH+] | N | 194.5 |

CC(=O)ON=Cc1ccccc1

| ion formed | atom | proton affinity (kcal/mol) |
| --- | --- | --- |
| CC(=O)O[NH+]=Cc1ccccc1 | N | 215.4 |
| CC(=O)[OH+]N=Cc1ccccc1 | O | 183.2 |

CC(=O)C1CNC(F)O1

| ion formed | atom | proton affinity (kcal/mol) |
| --- | --- | --- |
| CC(=O)C1C[NH2+]C(F)O1 | N | 209.3 |
| CC(=[OH+])C1CNC(F)O1 | O | 199.0 |
| CC(=O)C1CNC(F)[OH+]1 | O | 192.3 |